## Effects of one substituent, computed (gas phase, 298.15 K, ±0.5 kcal/mol)

### Bond dissociation enthalpy

substituent	molecule	product	bond dissociation enthalpy (kcal/mol)
formyl	C[Si](C)(C)CC(C=O)C(=O)O	C[Si](C)(C)C[C](C=O)C(=O)O + [H]	79.9
carboxy	C[Si](C)(C)CC(C(=O)O)C(=O)O	C[Si](C)(C)C[C](C(=O)O)C(=O)O + [H]	81.7
chloro	C[Si](C)(C)CC(Cl)C(=O)O	C[Si](C)(C)C[C](Cl)C(=O)O + [H]	85.3
cyclobutyl	C[Si](C)(C)CC(C(=O)O)C1CCC1	C[Si](C)(C)C[C](C(=O)O)C1CCC1 + [H]	86.7
difluoromethyl	C[Si](C)(C)CC(C(=O)O)C(F)F	C[Si](C)(C)C[C](C(=O)O)C(F)F + [H]	89.0
H	C[Si](C)(C)CCC(=O)O	C[Si](C)(C)C[CH]C(=O)O + [H]	89.2

### Deprotonation enthalpy

substituent	molecule	product	deprotonation enthalpy (kcal/mol)
methylsulfonyl	COC(N)C(=O)OCS(C)(=O)=O	COC([NH-])C(=O)OCS(C)(=O)=O	364.2
cyano	COC(N)C(=O)OCC#N	COC([NH-])C(=O)OCC#N	368.9
nitro	COC(N)C(=O)OC[N+](=O)[O-]	COC([NH-])C(=O)OC[N+](=O)[O-]	369.0
bromo	COC(N)C(=O)OCBr	COC([NH-])C(=O)OCBr	371.7
trifluoromethyl	COC(N)C(=O)OCC(F)(F)F	COC([NH-])C(=O)OCC(F)(F)F	371.9
methylthio	COC(N)C(=O)OCSC	COC([NH-])C(=O)OCSC	372.4
chloro	COC(N)C(=O)OCCl	COC([NH-])C(=O)OCCl	372.7
benzyl	COC(N)C(=O)OCCc1ccccc1	COC([NH-])C(=O)OCCc1ccccc1	373.0
fluoro	COC(N)C(=O)OCF	COC([NH-])C(=O)OCF	373.3
aminomethyl	COC(N)C(=O)OCCN	COC([NH-])C(=O)OCCN	373.3
methoxy	COCOC(=O)C(N)OC	COCOC(=O)C([NH-])OC	373.8
hydroxy	COC(N)C(=O)OCO	COC([NH-])C(=O)OCO	374.1
amino	COC(N)C(=O)OCN	COC([NH-])C(=O)OCN	375.0
dimethylamino	COC(N)C(=O)OCN(C)C	COC([NH-])C(=O)OCN(C)C	375.0
phenyl	COC(N)C(=O)OCc1ccccc1	COC([NH-])C(=O)OCc1ccccc1	375.6
ethynyl	C#CCOC(=O)C(N)OC	C#CCOC(=O)C([NH-])OC	376.0
H	COC(=O)C(N)OC	COC(=O)C([NH-])OC	376.1
isopropyl	COC(N)C(=O)OCC(C)C	COC([NH-])C(=O)OCC(C)C	377.2
ethyl	CCCOC(=O)C(N)OC	CCCOC(=O)C([NH-])OC	377.4
cyclopropyl	COC(N)C(=O)OCC1CC1	COC([NH-])C(=O)OCC1CC1	378.8

### Diels-Alder reaction with 1,3-butadiene with C=CC=C

substituent	molecule	product	reaction enthalpy (kcal/mol)
2-furyl	C=CC(C=O)c1ccco1	O=CC(c1ccco1)C1CC=CCC1	-41.5
trifluoromethoxy	C=CC(C=O)OC(F)(F)F	O=CC(OC(F)(F)F)C1CC=CCC1	-41.5
acetamido	C=CC(C=O)NC(C)=O	CC(=O)NC(C=O)C1CC=CCC1	-41.3
acetyl	C=CC(C=O)C(C)=O	CC(=O)C(C=O)C1CC=CCC1	-41.2
4-chlorophenyl	C=CC(C=O)c1ccc(Cl)cc1	O=CC(c1ccc(Cl)cc1)C1CC=CCC1	-41.2
carboxy	C=CC(C=O)C(=O)O	O=CC(C(=O)O)C1CC=CCC1	-41.0
4-pyridyl	C=CC(C=O)c1ccncc1	O=CC(c1ccncc1)C1CC=CCC1	-41.0
hydroxy	C=CC(O)C=O	O=CC(O)C1CC=CCC1	-41.0
propynyl	C=CC(C#CC)C=O	CC#CC(C=O)C1CC=CCC1	-40.6
cyclopropyl	C=CC(C=O)C1CC1	O=CC(C1CC=CCC1)C1CC1	-40.2
methoxymethyl	C=CC(C=O)COC	COCC(C=O)C1CC=CCC1	-39.9
trifluoromethyl	C=CC(C=O)C(F)(F)F	O=CC(C1CC=CCC1)C(F)(F)F	-39.9
cyanomethyl	C=CC(C=O)CC#N	N#CCC(C=O)C1CC=CCC1	-39.6
methylsulfonyl	C=CC(C=O)S(C)(=O)=O	CS(=O)(=O)C(C=O)C1CC=CCC1	-39.5
benzyl	C=CC(C=O)Cc1ccccc1	O=CC(Cc1ccccc1)C1CC=CCC1	-39.5
propargyl	C#CCC(C=C)C=O	C#CCC(C=O)C1CC=CCC1	-39.4
methyl	C=CC(C)C=O	CC(C=O)C1CC=CCC1	-39.2
carboxymethyl	C=CC(C=O)CC(=O)O	O=CC(CC(=O)O)C1CC=CCC1	-38.6
dimethylamino	C=CC(C=O)N(C)C	CN(C)C(C=O)C1CC=CCC1	-37.5
tert-butyl	C=CC(C=O)C(C)(C)C	CC(C)(C)C(C=O)C1CC=CCC1	-36.9